## Isomers, computed (isolated molecules, 298.15 K)

### C8H8BFO2 (±0.2 kcal/mol)

isomer	enthalpy above the lowest of these (kcal/mol)
OB(O)/C=C\c1ccc(F)cc1	2.5
OB(O)/C=C/c1ccc(F)cc1	0.0

### C11H13ClS (±0.2 kcal/mol)

isomer	enthalpy above the lowest of these (kcal/mol)
Cl[C@@H]1SCC[C@H]1Cc1ccccc1	0.0
Cl[C@@H]1SCC[C@@H]1Cc1ccccc1	0.0

### C7H7NOS (±0.5 kcal/mol)

isomer	enthalpy above the lowest of these (kcal/mol)
CC#Cc1cc(SC)on1	87.5
CC#Cc1cc(SC)no1	85.2
C#Cc1ccc([S@@](C)=O)[nH]1	76.0
Sc1cccnc1[C@@H]1CO1	47.5
C=C/C=C(\S)C(=O)CC#N	45.2
Sc1ncccc1[C@@H]1CO1	44.9
N#CCc1ccc(CO)s1	30.8
N#Cc1ccc(CCO)s1	27.9
C=Cc1cscc1C(N)=O	17.5
NC(=O)c1cccc(S)c1	0.5
NC(=O)c1ccccc1S	0.2
NC(=O)c1ccc(S)cc1	0.0

### C8H17O4P (±0.6 kcal/mol)

isomer	enthalpy above the lowest of these (kcal/mol)
CO[C@@H]1CCC[C@H]1P(=O)(OC)OC	53.7
CC(C)(C)[C@@H]1CO[C@@H](P(=O)(O)O)C1	26.6
CC(C)[C@@H]1CCC[C@@H]1OP(=O)(O)O	0.0